Bonds broken and formed, calculated (gas phase, 298.15 K, bond dissociation enthalpies in kcal/mol, ±0.6 kcal/mol):

CC(C)(C)c1cc(Cl)cc(C=O)c1 + chlorine (ClCl) -> CC(C)(C)Cl + O=Cc1cc(Cl)cc(Cl)c1; broken C-C in CC(C)(C)c1cc(Cl)cc(C=O)c1 99.6, Cl-Cl in chlorine (ClCl) 57.8; formed C-Cl in CC(C)(C)Cl 85.4, C-Cl in O=Cc1cc(Cl)cc(Cl)c1 95.9; ΔH 157.4 - 181.3 = -23.9 kcal/mol